**Bond lengths and angles, calculated (gas phase, atoms numbered as in the SMILES, hydrogens last)**

**C=CCC(=O)/C=C/[C@@H](O)CC(=O)O**

bond: length (Å)
- C1=C2: 1.331
- C2-C3: 1.492
- C3-C4: 1.515
- C4=O5: 1.214
- C4-C6: 1.487
- C6=C7: 1.333
- C7-C8: 1.491
- C8-O9: 1.410
- C8-C10: 1.527
- C10-C11: 1.502
- C11=O12: 1.208
- C11-O13: 1.341
- C1-H14: 1.082
- C1-H15: 1.080
- C2-H16: 1.082
- C3-H17: 1.096
- C3-H18: 1.093
- C6-H19: 1.081
- C7-H20: 1.085
- C8-H21: 1.097
- O9-H22: 0.963
- C10-H23: 1.092
- C10-H24: 1.090
- O13-H25: 0.966

angle: value (degrees)
- C1-C2-C3: 123.7
- C2-C3-C4: 113.7
- C3-C4-O5: 122.2
- C3-C4-C6: 115.4
- O5-C4-C6: 122.4
- C4-C6-C7: 120.5
- C6-C7-C8: 124.6
- C7-C8-O9: 109.6
- C7-C8-C10: 109.8
- O9-C8-C10: 111.2
- C8-C10-C11: 111.7
- C10-C11-O12: 125.3
- C10-C11-O13: 112.2
- O12-C11-O13: 122.5

**C=CCC(=O)/C=C\[C@@H](O)CC(C)=O**

bond: length (Å)
- C1=C2: 1.332
- C2-C3: 1.501
- C3-C4: 1.519
- C4=O5: 1.219
- C4-C6: 1.477
- C6=C7: 1.341
- C7-C8: 1.496
- C8-O9: 1.418
- C8-C10: 1.527
- C10-C11: 1.511
- C11-C12: 1.503
- C11=O13: 1.216
- C1-H14: 1.082
- C1-H15: 1.080
- C2-H16: 1.084
- C3-H17: 1.089
- C3-H18: 1.091
- C6-H19: 1.082
- C7-H20: 1.084
- C8-H21: 1.092
- O9-H22: 0.964
- C10-H23: 1.094
- C10-H24: 1.090
- C12-H25: 1.085
- C12-H26: 1.091
- C12-H27: 1.090

angle: value (degrees)
- C1-C2-C3: 124.3
- C2-C3-C4: 109.7
- C3-C4-O5: 121.0
- C3-C4-C6: 116.0
- O5-C4-C6: 123.0
- C4-C6-C7: 124.4
- C6-C7-C8: 127.5
- C7-C8-O9: 106.2
- C7-C8-C10: 110.9
- O9-C8-C10: 110.9
- C8-C10-C11: 112.4
- C10-C11-C12: 116.4
- C10-C11-O13: 121.9
- C12-C11-O13: 121.6

**C=CCC(=O)/C=C\[C@@H](O)CCl**

bond: length (Å)
- C1=C2: 1.331
- C2-C3: 1.493
- C3-C4: 1.513
- C4=O5: 1.220
- C4-C6: 1.479
- C6=C7: 1.340
- C7-C8: 1.510
- C8-O9: 1.414
- C8-C10: 1.514
- C10-Cl11: 1.783
- C1-H12: 1.080
- C1-H13: 1.082
- C2-H14: 1.082
- C3-H15: 1.096
- C3-H16: 1.092
- C6-H17: 1.083
- C7-H18: 1.084
- C8-H19: 1.094
- O9-H20: 0.967
- C10-H21: 1.084
- C10-H22: 1.087

angle: value (degrees)
- C1-C2-C3: 123.5
- C2-C3-C4: 113.8
- C3-C4-O5: 121.6
- C3-C4-C6: 115.6
- O5-C4-C6: 122.8
- C4-C6-C7: 124.3
- C6-C7-C8: 125.3
- C7-C8-O9: 111.7
- C7-C8-C10: 111.6
- O9-C8-C10: 105.2
- C8-C10-Cl11: 110.4

**C=CCC(=O)/C=C/[C@@H](O)NC(C)=O**

bond: length (Å)
- C1=C2: 1.331
- C2-C3: 1.502
- C3-C4: 1.520
- C4=O5: 1.216
- C4-C6: 1.480
- C6=C7: 1.335
- C7-C8: 1.495
- C8-O9: 1.400
- C8-N10: 1.453
- N10-C11: 1.365
- C11-C12: 1.505
- C11=O13: 1.221
- C1-H14: 1.083
- C1-H15: 1.080
- C2-H16: 1.084
- C3-H17: 1.090
- C3-H18: 1.090
- C6-H19: 1.081
- C7-H20: 1.083
- C8-H21: 1.093
- O9-H22: 0.964
- N10-H23: 1.006
- C12-H24: 1.087
- C12-H25: 1.088
- C12-H26: 1.087

angle: value (degrees)
- C1-C2-C3: 124.4
- C2-C3-C4: 110.8
- C3-C4-O5: 120.3
- C3-C4-C6: 120.1
- O5-C4-C6: 119.6
- C4-C6-C7: 124.1
- C6-C7-C8: 123.7
- C7-C8-O9: 110.3
- C7-C8-N10: 108.8
- O9-C8-N10: 112.3
- C8-N10-C11: 117.9
- N10-C11-C12: 116.5
- N10-C11-O13: 121.0
- C12-C11-O13: 122.5